Bond dissociation enthalpies, calculated (isolated molecules, 298.15 K, ±0.5 kcal/mol)

C=CCc1nccc(-c2ccc(C#N)cc2)n1

bond	radicals formed	bond dissociation enthalpy (kcal/mol)
C-H	C=C[CH]c1nccc(-c2ccc(C#N)cc2)n1 + [H]	78.4
C-C	[CH2]C=C + N#Cc1ccc(-c2ccn[c]n2)cc1	87.4
C-C	[CH]=C + [CH2]c1nccc(-c2ccc(C#N)cc2)n1	90.8
C-H	C=CCc1n[c]cc(-c2ccc(C#N)cc2)n1 + [H]	106.8
C-H	C=[C]Cc1nccc(-c2ccc(C#N)cc2)n1 + [H]	108.7
C-H	[CH]=CCc1nccc(-c2ccc(C#N)cc2)n1 + [H]	111.5
C-H	C=CCc1nccc(-c2[c]cc(C#N)cc2)n1 + [H]	112.3
C-H	C=CCc1nc[c]c(-c2ccc(C#N)cc2)n1 + [H]	113.2
C-C	C=CCc1n[c]ccn1 + N#Cc1cc[c]cc1	114.0
C-H	C=CCc1nccc(-c2c[c]c(C#N)cc2)n1 + [H]	114.5
C-C	C=CCc1nccc(-c2cc[c]cc2)n1 + [C]#N	133.5

C=CCc1ncccn1

bond	radicals formed	bond dissociation enthalpy (kcal/mol)
C-H	C=C[CH]c1ncccn1 + [H]	78.3
C-C	[CH2]C=C + [c]1ncccn1	87.0
C-C	[CH]=C + [CH2]c1ncccn1	90.6
C-H	C=CCc1n[c]ccn1 + [H]	106.2
C-H	C=[C]Cc1ncccn1 + [H]	108.5
C-H	[CH]=CCc1ncccn1 + [H]	111.4
C-H	C=CCc1nc[c]cn1 + [H]	114.6

C=Cc1ccnc(CN)n1

bond	radicals formed	bond dissociation enthalpy (kcal/mol)
C-N	[CH2]c1nccc(C=C)n1 + [NH2]	76.4
C-H	C=Cc1ccnc([CH]N)n1 + [H]	76.4
C-C	C=Cc1ccn[c]n1 + [CH2]N	94.5
N-H	C=Cc1ccnc(C[NH])n1 + [H]	99.9
C-H	C=Cc1c[c]nc(CN)n1 + [H]	106.3
C-H	C=[C]c1ccnc(CN)n1 + [H]	111.1
C-C	[CH]=C + NCc1n[c]ccn1	112.1
C-H	[CH]=Cc1ccnc(CN)n1 + [H]	112.6
C-H	C=Cc1[c]cnc(CN)n1 + [H]	114.5